Conformers (calculated, gas phase, atoms numbered as in the SMILES, hydrogens last, ±0.4 kJ/mol)

**O=[N+]([O-])/C=C\C=C/c1ccc([N+](=O)[O-])cc1**

conformer,shape,ΔE (kJ/mol)
1,O1-N2-C4-C5 -175°; C4-C5-C6-C7 -170°; C6-C7-C8-C9 -142°; C10-C11-N12-O13 0°,0.0
2,O1-N2-C4-C5 -41°; C4-C5-C6-C7 -48°; C6-C7-C8-C9 131°; C10-C11-N12-O13 -1°,18.7

**O=[N+]([O-])/C=C/C=C/c1ccncc1**

conformer,shape,ΔE (kJ/mol)
1,O1-N2-C4-C5 -179°; C4-C5-C6-C7 179°; C6-C7-C8-C9 -3°,0.0
2,O1-N2-C4-C5 -179°; C4-C5-C6-C7 -31°; C6-C7-C8-C9 172°,13.8

**O=[N+]([O-])/C=C/C=C\c1ccncc1**

conformer,shape,ΔE (kJ/mol)
1,O1-N2-C4-C5 -2°; C4-C5-C6-C7 -175°; C6-C7-C8-C9 -142°,0.0
2,O1-N2-C4-C5 180°; C4-C5-C6-C7 -40°; C6-C7-C8-C9 135°,16.3

**O=[N+]([O-])c1ccc(/C=C/C=C\B(O)O)cc1**

conformer,shape,ΔE (kJ/mol)
1,O1-N2-C4-C5 -179°; C6-C7-C8-C9 -176°; C8-C9-C10-C11 179°; C10-C11-B12-O13 -179°; C11-B12-O13-H23 0°,0.0
2,O1-N2-C4-C5 -1°; C6-C7-C8-C9 -2°; C8-C9-C10-C11 179°; C10-C11-B12-O13 -178°; C11-B12-O13-H23 180°,11.1
3,O1-N2-C4-C5 -180°; C6-C7-C8-C9 176°; C8-C9-C10-C11 177°; C10-C11-B12-O13 133°; C11-B12-O13-H23 -4°,14.9

**O=[N+]([O-])c1ccc(/C=C\C=C\B(O)O)cc1**

conformer,shape,ΔE (kJ/mol)
1,O1-N2-C4-C5 -1°; C6-C7-C8-C9 142°; C8-C9-C10-C11 175°; C10-C11-B12-O13 2°; C11-B12-O13-H23 -180°,0.0
2,O1-N2-C4-C5 1°; C6-C7-C8-C9 140°; C8-C9-C10-C11 175°; C10-C11-B12-O13 -2°; C11-B12-O13-H23 -1°,2.5
3,O1-N2-C4-C5 0°; C6-C7-C8-C9 40°; C8-C9-C10-C11 -175°; C10-C11-B12-O13 179°; C11-B12-O13-H23 -180°,9.4

**O=[N+]([O-])c1ccc(/C=C\C=C/C2CC2)cc1**

conformer,shape,ΔE (kJ/mol)
1,O1-N2-C4-C5 1°; C6-C7-C8-C9 -143°; C8-C9-C10-C11 -173°; C10-C11-C12-C13 -146°,0.0
2,O1-N2-C4-C5 -179°; C6-C7-C8-C9 -142°; C8-C9-C10-C11 49°; C10-C11-C12-C13 -133°,6.8
3,O1-N2-C4-C5 -178°; C6-C7-C8-C9 146°; C8-C9-C10-C11 -49°; C10-C11-C12-C13 135°,6.9